Conformers (computed, gas phase, atoms numbered as in the SMILES, hydrogens last, from a machine-learned potential, ±0.004 eV)

NCc1nccc(F)n1:

conformer: shape, ΔE (eV)
1: H10-N1-C2-C3 52°; N1-C2-C3-N4 149°, 0.000
2: H10-N1-C2-C3 -171°; N1-C2-C3-N4 -147°, 0.030

C[C@H](CO)CCC1CC1:

1: C1-C2-C3-O4 -66°; C2-C3-O4-H16 177°; C1-C2-C5-C6 -178°; C2-C5-C6-C7 174°; C5-C6-C7-C8 154°, 0.000
2: C1-C2-C3-O4 62°; C2-C3-O4-H16 -178°; C1-C2-C5-C6 -62°; C2-C5-C6-C7 -174°; C5-C6-C7-C8 84°, 0.000
3: C1-C2-C3-O4 59°; C2-C3-O4-H16 65°; C1-C2-C5-C6 -62°; C2-C5-C6-C7 -175°; C5-C6-C7-C8 83°, 0.000
4: C1-C2-C3-O4 62°; C2-C3-O4-H16 -70°; C1-C2-C5-C6 -63°; C2-C5-C6-C7 -175°; C5-C6-C7-C8 154°, 0.005
5: C1-C2-C3-O4 177°; C2-C3-O4-H16 -63°; C1-C2-C5-C6 -61°; C2-C5-C6-C7 -58°; C5-C6-C7-C8 -148°, 0.009